Computed geometry and vibrations of CC(C)(C)[C@@H]1CCN1, C7H15N (gas phase, Å, at the energy minimum):

Frequencies (harmonic, cm-1): 81, 127, 197, 224, 261, 272, 296, 324, 352, 381, 464, 528, 622, 763, 787, 847, 947, 951, 953, 960, 966, 989, 1018, 1033, 1060, 1081, 1122, 1142, 1217, 1239, 1259, 1264, 1282, 1314, 1347, 1374, 1390, 1397, 1402, 1427, 1484, 1491, 1493, 1497, 1509, 1514, 1528, 1530, 2964, 3019, 3020, 3022, 3033, 3088, 3093, 3096, 3097, 3100, 3102, 3105, 3125, 3152, 3526
Zero-point energy: 558 kJ/mol
Entropy at 298.15 K (vibrations below 60 cm^-1 counted as 60): 382.1 J/(mol K)
Rotational constants (GHz): 3.291, 1.510, 1.376

23
C7H15N
C 2.0164 -0.3491 0.0092
C 0.5326 -0.6398 0.2134
C 0.2008 -2.0434 -0.2889
C 0.1822 -0.5437 1.6947
C -0.2697 0.3531 -0.6214
C -0.3272 1.8507 -0.2558
C -1.8183 1.7682 -0.6245
N -1.7449 0.2960 -0.4705
H 2.2919 -0.4327 -1.0438
H 2.2666 0.6582 0.3465
H 2.6274 -1.0539 0.5746
H 0.4491 -2.1492 -1.3470
H 0.7615 -2.7964 0.2666
H -0.8621 -2.2530 -0.1609
H 0.6982 -1.3289 2.2491
H -0.8905 -0.6581 1.8416
H 0.4880 0.4129 2.1190
H 0.0390 0.2429 -1.6705
H -0.1779 2.0247 0.8066
H 0.2956 2.5278 -0.8326
H -2.5346 2.2533 0.0359
H -1.9983 2.0907 -1.6535
H -2.2257 -0.2303 -1.1879